## Calculated heats of reaction (isolated molecules, 298.15 K, ±3 kJ/mol)

| reaction | ΔH (kJ/mol) | ΔG (kJ/mol) |
| --- | --- | --- |
| CS(=O)C(C=O)CCO + ClCl = O=CC(CCO)S(=O)CCl + Cl | -96.9 | -98.0 |
| O=C(O)CC=CB(O)O + Br = O=C(O)CCC(Br)B(O)O | -64.5 | -21.8 |
| COc1ccc(S)[nH]1 + O[N+](=O)[O-] = COc1cc([N+](=O)[O-])c(S)[nH]1 + O | -142.8 | -135.0 |
| CNC(=O)NCC(C)C + O = CC(C)CN + CNC(=O)O | 16.5 | 9.2 |